## Calculated conformers (isolated molecules, atoms numbered as in the SMILES, hydrogens last, from a machine-learned potential, ±0.004 eV)

### CO/C(CC(N)=O)=N\CN

conformer: shape | relative energy (eV)
1: C1-O2-C3-C4 -2°; O2-C3-C4-C5 -86°; C3-C4-C5-N6 -62°; C4-C5-N6-H16 13°; C3-N8-C9-N10 179° | 0.000
2: C1-O2-C3-C4 10°; O2-C3-C4-C5 -177°; C3-C4-C5-N6 -10°; C4-C5-N6-H16 8°; C3-N8-C9-N10 -74°; hydrogen bond N6-H···N8 1.92 Å | 0.028
3: C1-O2-C3-C4 0°; O2-C3-C4-C5 -88°; C3-C4-C5-N6 -59°; C4-C5-N6-H16 12°; C3-N8-C9-N10 164° | 0.060

### CO/C(CC(N)=O)=N/COC(F)(F)F

1: C1-O2-C3-C4 178°; O2-C3-C4-C5 -66°; C3-C4-C5-N6 -56°; C4-C5-N6-H20 -176°; C3-N8-C9-O10 -72°; hydrogen bond N6-H···O10 2.14 Å | 0.000
2: C1-O2-C3-C4 -179°; O2-C3-C4-C5 97°; C3-C4-C5-N6 -78°; C4-C5-N6-H20 11°; C3-N8-C9-O10 -129° | 0.002
3: C1-O2-C3-C4 -179°; O2-C3-C4-C5 99°; C3-C4-C5-N6 -94°; C4-C5-N6-H20 10°; C3-N8-C9-O10 -136° | 0.006
4: C1-O2-C3-C4 -179°; O2-C3-C4-C5 95°; C3-C4-C5-N6 -71°; C4-C5-N6-H20 10°; C3-N8-C9-O10 -126° | 0.008
5: C1-O2-C3-C4 -177°; O2-C3-C4-C5 86°; C3-C4-C5-N6 -72°; C4-C5-N6-H20 172°; C3-N8-C9-O10 -73° | 0.009

### CO/C(CC(N)=O)=N\COC(F)(F)F

1: C1-O2-C3-C4 0°; O2-C3-C4-C5 -86°; C3-C4-C5-N6 -57°; C4-C5-N6-H20 177°; C3-N8-C9-O10 169° | 0.000
2: C1-O2-C3-C4 -1°; O2-C3-C4-C5 -86°; C3-C4-C5-N6 -63°; C4-C5-N6-H20 11°; C3-N8-C9-O10 175° | 0.040
3: C1-O2-C3-C4 0°; O2-C3-C4-C5 -177°; C3-C4-C5-N6 -16°; C4-C5-N6-H20 178°; C3-N8-C9-O10 177°; hydrogen bond N6-H···N8 1.96 Å | 0.048
4: C1-O2-C3-C4 -3°; O2-C3-C4-C5 -83°; C3-C4-C5-N6 -54°; C4-C5-N6-H20 176°; C3-N8-C9-O10 71° | 0.055

### CO/C(CC(N)=O)=N/Cc1ccc(Cl)cc1

1: C1-O2-C3-C4 177°; O2-C3-C4-C5 -89°; C3-C4-C5-N6 58°; C4-C5-N6-H22 -173°; C3-N8-C9-C10 -110° | 0.000
2: C1-O2-C3-C4 178°; O2-C3-C4-C5 -90°; C3-C4-C5-N6 63°; C4-C5-N6-H22 -173°; C3-N8-C9-C10 85° | 0.030
3: C1-O2-C3-C4 177°; O2-C3-C4-C5 -88°; C3-C4-C5-N6 59°; C4-C5-N6-H22 -10°; C3-N8-C9-C10 -162° | 0.050
4: C1-O2-C3-C4 178°; O2-C3-C4-C5 -80°; C3-C4-C5-N6 40°; C4-C5-N6-H22 175°; C3-N8-C9-C10 -70° | 0.053

### CO/C(CC(N)=O)=N\Cc1ccc(Cl)cc1

1: C1-O2-C3-C4 -9°; O2-C3-C4-C5 -78°; C3-C4-C5-N6 -51°; C4-C5-N6-H22 175°; C3-N8-C9-C10 87° | 0.000
2: C1-O2-C3-C4 -2°; O2-C3-C4-C5 -86°; C3-C4-C5-N6 -60°; C4-C5-N6-H22 174°; C3-N8-C9-C10 173° | 0.023
3: C1-O2-C3-C4 1°; O2-C3-C4-C5 -89°; C3-C4-C5-N6 -64°; C4-C5-N6-H22 14°; C3-N8-C9-C10 -87° | 0.043

### CO/C(CC1CC1)=N\CCc1ccccc1

1: C1-O2-C3-C4 -26°; O2-C3-C4-C5 178°; C3-C4-C5-C6 -160°; C3-N8-C9-C10 -99°; N8-C9-C10-C11 62° | 0.000
2: C1-O2-C3-C4 -37°; O2-C3-C4-C5 -66°; C3-C4-C5-C6 -149°; C3-N8-C9-C10 -100°; N8-C9-C10-C11 64° | 0.006
3: C1-O2-C3-C4 -40°; O2-C3-C4-C5 -75°; C3-C4-C5-C6 98°; C3-N8-C9-C10 -101°; N8-C9-C10-C11 65° | 0.059
4: C1-O2-C3-C4 -21°; O2-C3-C4-C5 -74°; C3-C4-C5-C6 -147°; C3-N8-C9-C10 -174°; N8-C9-C10-C11 -180° | 0.100